## Geometry, computed (gas phase, Å, at the energy minimum)

47
C15H26F3N3
H -2.2558 3.6413 -0.1335
C -0.7299 1.1811 1.8006
H 0.2323 -1.2039 2.9221
H -2.2252 -1.4772 0.1802
H 1.3004 0.9987 2.5562
C 2.6296 -0.6323 -0.8782
H -0.9189 1.6155 2.7881
C 0.6791 0.5537 1.7776
H 1.3993 -1.6673 -3.0128
H 0.0400 -2.5410 -1.1044
N -3.1526 0.6621 1.3009
C -2.2168 2.8728 0.6412
C -0.6188 -3.0077 1.4054
C 0.6624 -0.9622 1.9482
F -1.4435 -2.8689 2.4534
H -3.5345 1.0110 2.1714
N 1.1881 -0.8004 -1.0881
H 3.4445 -0.0619 -3.3649
C 0.9014 -0.8140 -2.5196
H -0.0931 3.0883 1.0371
H -0.4933 1.9162 -0.2032
C -0.1556 -1.6697 0.8451
H -2.5196 3.3434 1.5816
H -1.1190 -0.2557 -0.4371
H 2.8304 -0.6587 0.1909
C 0.6798 -1.9906 -0.4127
H 2.7217 1.3751 -0.9381
H 3.1914 1.6704 -3.2103
C -0.8100 2.3083 0.7696
H 1.1435 0.7916 0.8210
H -1.9249 -0.4741 2.4744
H 1.6776 -1.3608 1.9599
C -1.3890 -0.8319 0.4492
H 1.5019 -2.6639 -0.1426
H 0.7908 1.3122 -2.7479
F -1.2786 -3.7433 0.4984
N 3.1479 0.5957 -1.4262
H -4.2065 2.1007 0.2460
F 0.4152 -3.7548 1.8267
H -2.9270 1.3164 -0.6593
C 2.8510 0.6999 -2.8521
H -0.1729 -0.9408 -2.6565
H 3.1802 -1.4636 -1.3470
H 1.2034 0.4517 -4.2344
C -1.8190 0.1164 1.5636
C -3.1808 1.7392 0.3165
C 1.3736 0.4831 -3.1567

Structure: FC(F)(F)[C@]1(CN2CCCNC2)CC[C@H]2CCCN[C@H]2C1

47
C15H26F3N3
H -0.9596 2.1661 -2.0718
H 2.0308 -1.3824 -1.0490
H -0.6186 -2.5137 3.6423
H 0.9540 0.6641 3.0920
H 0.6826 0.9277 -3.5852
H -1.9185 -1.0499 1.9349
H -0.7047 0.0479 -2.9442
C -2.2983 0.2734 -0.4394
F -3.3151 2.5356 0.9825
N 1.0792 -1.0239 -2.9282
H -2.6218 0.3579 -1.4784
H 1.4861 -1.3570 4.1358
C -0.7726 1.3137 1.3033
C -0.4145 -2.5143 1.4994
H 1.9684 -1.4626 2.4356
C -2.3809 2.6950 0.0365
H 0.3835 -2.6584 0.7614
C 0.3574 0.2338 -2.7943
C 2.2711 -1.0728 -2.0737
H 0.7315 -3.4862 3.0577
H 0.7265 -0.1494 0.7889
H -2.3252 -1.8700 -0.3828
H 3.0968 0.6233 -3.0606
F -1.7246 3.8277 0.3353
C -1.4376 1.4983 -0.0727
H -0.0476 2.1172 1.4627
H 0.4652 -1.7881 -2.6855
H 0.1162 2.7670 -0.8278
C 0.1822 -2.5566 2.9015
H -1.1294 -3.3277 1.3570
F -3.0381 2.9213 -1.1127
C -1.0854 -1.1727 1.2313
C 1.9361 1.3029 -1.3589
C -0.4149 1.8752 -1.1667
N 0.5555 0.8352 -1.4799
C -1.6106 -1.0661 -0.1922
C 1.1055 -1.3679 3.1149
H 2.1698 1.3939 -0.2947
H 2.0587 2.3004 -1.8064
H -0.7746 -1.1995 -0.8792
H -1.5286 1.4074 2.0860
C 2.8910 0.3117 -2.0360
H 3.8427 0.2894 -1.5079
C -0.1035 -0.0386 1.5021
H -3.2033 0.3013 0.1716
N 0.3645 -0.1325 2.8824
H 2.9726 -1.7970 -2.4871

Structure: FC(F)(F)[C@]1(CN2CCCNC2)CC[C@H]2CCCN[C@@H]2C1

20
C6H6BrClF4OS
O -1.7572 -1.0097 -0.1378
H 1.1122 0.6846 2.0019
H -0.5506 0.8478 1.4286
C 0.3854 0.3098 1.2832
C -1.5177 -1.6319 1.0483
C 1.4207 1.9705 -0.2580
Cl -1.7520 -3.4095 0.9465
S 0.1546 -1.4289 1.6962
F 2.3765 2.2417 0.6270
H -0.0711 -1.9464 -0.9391
F 1.9097 2.2146 -1.4715
H 0.5650 0.2163 -2.1906
Br -2.8724 -0.9054 2.2530
C -0.7435 -1.1182 -1.1539
F 0.4104 2.8204 -0.0441
C -0.0203 0.2074 -1.2709
H -1.2795 -1.3282 -2.0757
F 2.0660 -0.2561 -0.2727
C 0.9305 0.5224 -0.1279
H -0.7667 0.9990 -1.3426

Structure: FC(F)(F)[C@]1(F)CCO[C@](Cl)(Br)SC1

37
C15H17F3O2
H -1.4254 2.5094 -0.7755
F -1.7440 0.6856 -2.2975
C 0.0752 -1.5261 2.3690
H -2.0586 -3.2594 4.3522
H 2.2471 0.2026 0.2147
C 0.7222 2.7167 -0.8724
H 0.8453 -0.3890 -2.3954
C 2.2815 0.0546 -0.8655
C -1.5233 -0.3179 -1.4356
C -1.6288 -2.6141 1.0501
H -2.0487 -2.8418 0.0819
C 0.9928 1.7214 -1.9983
H 2.5864 1.2934 -3.4071
H -0.0366 -1.8374 4.4847
H 2.8611 2.7713 -2.4581
C -0.5081 -1.7964 1.1361
C -0.4894 -2.0492 3.5267
O 3.1538 1.0345 -1.4275
H 2.6701 -0.9438 -1.0582
H 0.3403 0.9474 1.1635
C -2.1858 -3.1351 2.2125
H 0.6878 3.7252 -1.2870
C -1.6237 -2.8500 3.4520
F -2.6235 -0.4263 -0.6827
C 2.4501 1.7629 -2.4271
H 0.3230 1.9057 -2.8367
C -0.2556 -0.0826 -0.5882
O 0.1110 -1.3449 -0.0170
H -3.0574 -3.7705 2.1462
H 1.5618 2.6897 -0.1720
H -0.6990 3.1102 0.6994
C 0.9080 0.2625 -1.5216
H 0.9725 -0.9256 2.4113
H -1.3950 0.7549 1.0342
C -0.5623 2.4025 -0.1184
F -1.4275 -1.4345 -2.1588
C -0.4974 0.9938 0.4664

Structure: FC(F)(F)[C@]1(Oc2ccccc2)CCC[C@H]2COC[C@H]21